# Enthalpies of isomers, calculated (isolated molecules, 298.15 K, from a machine-learned potential, ±1 kJ/mol)

## C12H21N3O

isomer,relative enthalpy (kJ/mol)
CC(C)CC(=O)N[C@H]1CCC[C@H](C#N)NC1,0
CC(C)CC(=O)N[C@H]1CCC[C@@H](C#N)NC1,5

## C5H11FSi

isomer,relative enthalpy (kJ/mol)
F[C@H]1CC[C@H]([SiH3])C1,0
F[C@H]1CC[C@@H]([SiH3])C1,0

## C15H27N3O2S

isomer,relative enthalpy (kJ/mol)
CC(C)(C)[C@]12CCC[C@H]1[C@H](N)[C@H](C#N)N[C@@]2(C)S(C)(=O)=O,0
CC(C)(C)[C@]12CCC[C@H]1[C@H](N)[C@@H](C#N)N[C@]2(C)S(C)(=O)=O,1
CC(C)(C)[C@]12CCC[C@H]1[C@@H](N)[C@@H](C#N)N[C@]2(C)S(C)(=O)=O,4
CC(C)(C)[C@]12CCC[C@@H]1[C@H](N)[C@@H](C#N)N[C@]2(C)S(C)(=O)=O,81

## C10H18O2

isomer,relative enthalpy (kJ/mol)
CCCC(=O)/C=C(\O)C(C)(C)C,0
CCCC(=O)/C=C(/O)C(C)(C)C,63